## Reaction thermochemistry, calculated (isolated molecules, 298.15 K, machine-learned potential, ±2 kJ/mol)

| reaction | type | heat of reaction (kJ/mol) | ΔG (kJ/mol) |
| --- | --- | --- | --- |
| COCC(O)(O)OC(F)(F)F + ClCl (chlorine) -> OC(O)(COCCl)OC(F)(F)F + Cl (hydrogen chloride) | chlorination of a saturated carbon | -131 | -126 |
| COCC(O)(O)OC(F)(F)F -> COC=C(O)OC(F)(F)F + O (water) | loss of water | 100 | 49 |
| COCC(O)(O)OC(F)(F)F + C (methane) -> CCOC + OC(O)OC(F)(F)F | exchange of groups with methane | 32 | 20 |
| COCC(O)(O)OC(F)(F)F + C (methane) -> CC(O)(O)OC(F)(F)F + COC (dimethyl ether) | exchange of groups with methane | 21 | 15 |
| COCC(O)(O)OC(F)(F)F + ClCl (chlorine) -> COC(Cl)C(O)(O)OC(F)(F)F + Cl (hydrogen chloride) | chlorination of a saturated carbon | -122 | -119 |
| COCC(O)(O)SC + OO (hydrogen peroxide) -> COCC(O)(O)S(C)=O + O (water) | oxidation of the sulfur atom with hydrogen peroxide | -223 | -216 |
| COCC(O)(O)SC -> COC=C(O)SC + O (water) | loss of water | 62 | 11 |
| COCC(O)(O)SC + ClCl (chlorine) -> COC(Cl)C(O)(O)SC + Cl (hydrogen chloride) | chlorination of a saturated carbon | -125 | -123 |
| COCC(O)(O)SC + C (methane) -> COC (dimethyl ether) + CSC(C)(O)O | exchange of groups with methane | 26 | 18 |
| COCC(O)(O)SC + ClCl (chlorine) -> CSC(O)(O)COCCl + Cl (hydrogen chloride) | chlorination of a saturated carbon | -131 | -129 |
| COCC(O)(O)SC + C (methane) -> CCOC + CSC(O)O | exchange of groups with methane | 34 | 23 |
| COCCC(O)O -> COCCC(=O)O + [H][H] (hydrogen) | loss of hydrogen from the alcohol | 18 | -21 |
| COCCC(O)O + C (methane) -> CC(O)O + CCOC | exchange of groups with methane | 19 | 8 |
| COCCC(O)O + ClCl (chlorine) -> COC(Cl)CC(O)O + Cl (hydrogen chloride) | chlorination of a saturated carbon | -142 | -139 |
| COCCC(O)O + C (methane) -> CCC(O)O + COC (dimethyl ether) | exchange of groups with methane | 33 | 24 |
| COCCC(O)O -> COCC=CO + O (water) | loss of water | 67 | 20 |
| COCCC(O)O + ClCl (chlorine) -> COCCC(O)(O)Cl + Cl (hydrogen chloride) | chlorination of a saturated carbon | -148 | -145 |